Geometry, computed (gas phase, Å, at the energy minimum)

**CC(C)CON=O, C4H9NO2**

16
CC(C)CON=O
C 1.45 0.84 -0.75
H 0.89 -1.67 0.08
H -0.41 -0.08 -1.27
H -0.96 2.18 -0.40
H -0.30 1.74 1.18
H -1.75 0.94 0.58
O -2.35 -3.00 0.24
H 2.07 0.09 -1.23
H 0.74 -0.61 1.49
O -0.98 -1.50 0.92
C 0.27 -0.91 0.55
N -1.30 -2.53 0.00
H 1.98 1.20 0.14
C 0.08 0.28 -0.37
H 1.34 1.68 -1.44
C -0.79 1.35 0.28

Rotational constants (GHz): 5.971, 1.324, 1.217

**NC1CC1, C3H7N**

11
NC1CC1
H 0.20 2.19 -0.26
H -1.33 1.69 -0.50
H -0.37 0.46 1.45
H 1.54 -1.05 0.90
C 0.98 -0.62 0.08
H -0.78 -1.12 -1.16
C -0.15 0.30 0.40
C -0.44 -1.07 -0.14
H 1.56 -0.38 -0.80
H -0.85 -1.81 0.54
N -0.37 1.40 -0.51

Rotational constants (GHz): 16.457, 6.787, 5.855